Relaxed molecules, calculated positions (Å). Atoms in the order of the SMILES, hydrogens last

**O=C[C@@H]1CCC[C@@H](OO)C1**

Double bond: O1=C2

Angles: O1–C2–C3 125°, C2–C3–C4 109°, C2–C3–C10 112°, C4–C3–C10 111°, C3–C4–C5 110°, C4–C5–C6 111°, C5–C6–C7 112°, C6–C7–O8 112°, C6–C7–C10 112°, O8–C7–C10 104°, C7–O8–O9 107°, C3–C10–C7 112°

atom,x (Å),y (Å),z (Å)
O1,2.494,-0.495,-2.395
C2,1.944,-1.189,-1.575
C3,0.987,-0.689,-0.529
C4,-0.363,-1.398,-0.690
C5,-1.343,-0.926,0.378
C6,-1.517,0.587,0.330
C7,-0.186,1.312,0.453
O8,0.437,1.054,1.714
O9,-0.444,1.586,2.739
C10,0.826,0.823,-0.572
H11,2.112,-2.283,-1.566
H12,1.402,-0.990,0.441
H13,-0.227,-2.480,-0.637
H14,-0.764,-1.171,-1.683
H15,-2.308,-1.416,0.243
H16,-0.970,-1.213,1.363
H17,-1.967,0.880,-0.623
H18,-2.184,0.925,1.121
H19,-0.330,2.390,0.356
H20,0.134,2.263,3.110
H21,1.786,1.315,-0.412
H22,0.481,1.119,-1.564

**CC(=O)CC(=O)C(=O)CC#N**

Double bonds: C2=O3, C5=O6, C7=O8
Triple bond: C10#N11

Angles: C1–C2–O3 123°, C1–C2–C4 117°, O3–C2–C4 120°, C2–C4–C5 108°, C4–C5–O6 125°, C4–C5–C7 115°, O6–C5–C7 120°, C5–C7–O8 120°, C5–C7–C9 115°, O8–C7–C9 125°, C7–C9–C10 113°, C9–C10–N11 179°

atom,x (Å),y (Å),z (Å)
C1,-2.140,0.928,-1.980
C2,-1.146,0.799,-0.866
O3,-0.129,1.456,-0.808
C4,-1.459,-0.209,0.228
C5,-0.297,-0.256,1.179
O6,-0.344,0.073,2.340
C7,1.014,-0.776,0.583
O8,0.995,-1.542,-0.344
C9,2.265,-0.277,1.275
C10,3.477,-0.897,0.760
N11,4.444,-1.387,0.362
H12,-1.837,1.719,-2.658
H13,-3.131,1.137,-1.577
H14,-2.201,-0.018,-2.519
H15,-2.360,0.085,0.764
H16,-1.621,-1.189,-0.224
H17,2.167,-0.452,2.347
H18,2.307,0.806,1.139